# Calculated proton affinities (gas phase, 298.15 K, from a machine-learned potential, ±2 kJ/mol)

## CN(C)CNC(=O)C(N)O

ion formed              atom  proton affinity (kJ/mol)
C[NH+](C)CNC(=O)C(N)O   N     961
CN(C)CNC(=O)C([NH3+])O  N     933
CN(C)CNC(=[OH+])C(N)O   O     910

## CN(C)CNC(=O)C(N)S

ion formed              atom  proton affinity (kJ/mol)
C[NH+](C)CNC(=O)C(N)S   N     975
CN(C)CNC(=O)C([NH3+])S  N     926
CN(C)CNC(=O)C(N)[SH2+]  S     830

## CN(C)CNC(=O)C(N)c1cccs1

ion formed                    atom  proton affinity (kJ/mol)
C[NH+](C)CNC(=O)C(N)c1cccs1   N     988
CN(C)CNC(=[OH+])C(N)c1cccs1   O     963
CN(C)CNC(=O)C([NH3+])c1cccs1  N     951

## CNC(=O)C(N)B(O)O

ion formed             atom  proton affinity (kJ/mol)
CNC(=O)C([NH3+])B(O)O  N     934
CNC(=[OH+])C(N)B(O)O   O     917

## CNC(=O)C(N)C(=O)O

ion formed              atom  proton affinity (kJ/mol)
CNC(=O)C([NH3+])C(=O)O  N     906
CNC(=[OH+])C(N)C(=O)O   O     898

## CNC(=O)C(N)C(C)C

ion formed             atom  proton affinity (kJ/mol)
CNC(=O)C([NH3+])C(C)C  N     944
CNC(=[OH+])C(N)C(C)C   O     936

## CNC(=O)C(N)C(F)(F)F

ion formed                atom  proton affinity (kJ/mol)
CNC(=[OH+])C(N)C(F)(F)F   O     894
CNC(=O)C([NH3+])C(F)(F)F  N     889

## CNC(=O)C(N)C(F)F

ion formed             atom  proton affinity (kJ/mol)
CNC(=[OH+])C(N)C(F)F   O     897
CNC(=O)C([NH3+])C(F)F  N     888

## CNC(=O)C(N)C(N)=O

ion formed              atom  proton affinity (kJ/mol)
CNC(=[OH+])C(N)C(N)=O   O     916
CNC(=O)C(N)C(N)=[OH+]   O     911
CNC(=O)C([NH3+])C(N)=O  N     910

## CNC(=O)C(N)C1CO1

ion formed             atom  proton affinity (kJ/mol)
CNC(=[OH+])C(N)C1CO1   O     930
CNC(=O)C([NH3+])C1CO1  N     929

## CNC(=O)C(N)C=O

ion formed           atom  proton affinity (kJ/mol)
CNC(=O)C([NH3+])C=O  N     905
CNC(=[OH+])C(N)C=O   O     897

## CNC(=O)C(N)CC(C)=O

ion formed               atom  proton affinity (kJ/mol)
CNC(=[OH+])C(N)CC(C)=O   O     950
CNC(=O)C([NH3+])CC(C)=O  N     946